Calculated geometry (isolated molecules, Å, at the energy minimum)

46
C16H25N3O2
C -1.65 1.07 -0.72
H -2.91 1.57 0.96
H -1.71 -0.65 1.24
H 1.07 1.94 2.03
H 0.09 3.14 -1.81
H 2.29 4.08 1.76
H -2.15 -0.35 -2.89
C 1.83 -0.45 0.74
H 3.16 3.43 0.38
C 0.07 -3.39 -0.57
C 2.21 3.39 0.92
O 2.66 -0.81 1.57
H -2.17 -2.08 0.31
H -2.55 -1.86 -2.07
H -3.62 -0.47 -1.91
C 0.46 -5.37 0.46
C 0.92 2.84 -1.17
H 1.82 2.85 -1.80
H -2.71 2.86 -0.22
H -0.40 -2.85 -1.39
H 0.63 0.74 -1.51
H 0.28 -6.44 0.49
H 2.75 1.07 -0.34
C 0.69 1.42 -0.66
C 1.98 1.97 1.43
C 0.86 -2.68 0.34
H 0.19 -0.90 -0.41
O -0.53 1.37 0.07
H 2.10 -2.88 2.08
N -0.14 -4.70 -0.52
H 2.80 1.64 2.06
C -2.84 1.79 -0.10
H 1.28 4.83 -0.41
C 1.27 -4.77 1.41
C 1.83 1.00 0.26
H -3.77 1.49 -0.59
C -2.29 -1.00 0.38
H 0.15 3.88 0.54
N 0.94 -1.29 0.16
H -3.35 -0.78 0.55
H -1.50 1.44 -1.74
H 1.73 -5.36 2.19
C 1.09 3.83 -0.02
C -2.57 -0.78 -1.99
N -1.78 -0.38 -0.84
C 1.48 -3.39 1.36
SMILES: C[C@@H](O[C@H]1CCCC[C@H]1C(=O)Nc1cccnc1)N(C)C

24
C8H9NO5S
C -4.07 0.34 -2.19
C -4.20 -1.00 -2.37
H -1.80 -1.54 0.93
H -4.80 -1.49 -3.11
C 4.33 0.83 0.12
H -4.49 1.19 -2.68
C -0.45 -0.18 0.03
C 2.27 0.51 1.96
N 1.64 0.28 0.89
C -1.85 -0.56 0.46
S 4.01 0.86 1.85
O -0.04 -0.07 -1.07
O 4.68 -0.24 2.47
H 3.76 1.61 -0.37
C -2.81 -0.60 -0.67
H -2.18 0.14 1.23
O -3.23 0.60 -1.15
H 5.40 1.02 0.04
H 4.08 -0.15 -0.28
O 4.18 2.19 2.34
H 1.85 0.51 2.96
H -3.21 -2.66 -1.21
O 0.29 0.01 1.18
C -3.37 -1.61 -1.37
SMILES: CS(=O)(=O)/C=N/OC(=O)Cc1ccco1